Heats of reaction (computed, gas phase, 298.15 K, from a machine-learned potential, ±0.02 eV):

| reaction | type | reaction enthalpy (eV) | Gibbs energy of reaction (eV) |
| --- | --- | --- | --- |
| CSC#[N+][O-] + hydrogen peroxide (OO) = CS(=O)C#[N+][O-] + water (O) | oxidation of the sulfur atom with hydrogen peroxide | -1.993 | -1.924 |
| CSC#[N+][O-] + chlorine (ClCl) = [O-][N+]#CSCCl + hydrogen chloride (Cl) | chlorination of a saturated carbon | -1.014 | -0.996 |
| CN=NCOC(C)=O + chlorine (ClCl) = CC(=O)OCN=NCCl + hydrogen chloride (Cl) | chlorination of a saturated carbon | -1.131 | -1.105 |
| CN=NCOC(C)=O + methane (C) = ethane (CC) + CN=NCOC=O | exchange of groups with methane | 0.451 | 0.438 |
| CN=NCOC(C)=O + chlorine (ClCl) = CN=NCOC(=O)CCl + hydrogen chloride (Cl) | chlorination of a saturated carbon | -0.988 | -0.949 |
| CN=NCOC(C)=O + water (O) = acetic acid (CC(=O)O) + CN=NCO | hydrolysis of the C(=O)-O bond | -0.042 | -0.081 |